Deprotonation enthalpies, computed (gas phase, 298.15 K, ±2 kJ/mol):

N#CC(O)COP(=O)(O)O

ion formed	atom	deprotonation enthalpy (kJ/mol)
N#CC(O)COP(=O)([O-])O	O	1307.4

N#CCC(CO)OP(=O)(O)O

ion formed	atom	deprotonation enthalpy (kJ/mol)
N#CCC(CO)OP(=O)([O-])O	O	1313.4

N#Cc1ccc(C(CO)OP(=O)(O)O)cc1

ion formed	atom	deprotonation enthalpy (kJ/mol)
N#Cc1ccc(C(CO)OP(=O)([O-])O)cc1	O	1311.3

N#Cc1ccc(C(O)COP(=O)(O)O)cc1

ion formed	atom	deprotonation enthalpy (kJ/mol)
N#Cc1ccc(C(O)COP(=O)([O-])O)cc1	O	1311.2

NC(=O)C(O)COP(=O)(O)O

ion formed	atom	deprotonation enthalpy (kJ/mol)
NC(=O)C(O)COP(=O)([O-])O	O	1320.5
[NH-]C(=O)C(O)COP(=O)(O)O	N	1399.0

NC(CO)OP(=O)(O)O

ion formed	atom	deprotonation enthalpy (kJ/mol)
NC(CO)OP(=O)([O-])O	O	1354.5

NC(O)COP(=O)(O)O

ion formed	atom	deprotonation enthalpy (kJ/mol)
NC(O)COP(=O)([O-])O	O	1345.2

O=C(O)C(CO)OP(=O)(O)O

ion formed	atom	deprotonation enthalpy (kJ/mol)
O=C(O)C(CO)OP(=O)([O-])O	O	1329.5